## Calculated enthalpies of isomers (gas phase, 298.15 K, ±1.3 kJ/mol)

### C6H12N6O

{"isomer": "C[C@@H](CCN)n1nnnc1/C=N\\O", "delta_h_relative_to_the_lowest_isomer_listed_kj_per_mol": 9}
{"isomer": "C[C@@H](CCN)n1nnnc1/C=N/O", "delta_h_relative_to_the_lowest_isomer_listed_kj_per_mol": 0}

### C11H19N7OS

{"isomer": "CN(c1ccns1)[C@@]12N[C@@H](NN)C[C@H]1NC[C@H]2C(N)=O", "delta_h_relative_to_the_lowest_isomer_listed_kj_per_mol": 91}
{"isomer": "CN(c1ccns1)[C@@]12N[C@@H](NN)C[C@H]1NC[C@@H]2C(N)=O", "delta_h_relative_to_the_lowest_isomer_listed_kj_per_mol": 58}
{"isomer": "CN(c1ccns1)[C@@]12N[C@@H](NN)C[C@@H]1NC[C@H]2C(N)=O", "delta_h_relative_to_the_lowest_isomer_listed_kj_per_mol": 12}
{"isomer": "CN(c1ccns1)[C@@]12N[C@@H](NN)C[C@@H]1NC[C@@H]2C(N)=O", "delta_h_relative_to_the_lowest_isomer_listed_kj_per_mol": 0}

### C18H34N3O2P

{"isomer": "C=C[C@@]1(NC(=O)N(C)[C@@]2(C)CN[C@H](OC)C2)CCC[C@H](P(C)C)C1", "delta_h_relative_to_the_lowest_isomer_listed_kj_per_mol": 14}
{"isomer": "C=C[C@@]1(NC(=O)N(C)[C@@]2(C)CN[C@@H](OC)C2)CCC[C@H](P(C)C)C1", "delta_h_relative_to_the_lowest_isomer_listed_kj_per_mol": 5}
{"isomer": "C=C[C@@]1(NC(=O)N(C)[C@@]2(C)CN[C@H](OC)C2)CCC[C@@H](P(C)C)C1", "delta_h_relative_to_the_lowest_isomer_listed_kj_per_mol": 0}
{"isomer": "C=C[C@@]1(NC(=O)N(C)[C@]2(C)CN[C@@H](OC)C2)CCC[C@@H](P(C)C)C1", "delta_h_relative_to_the_lowest_isomer_listed_kj_per_mol": 0}